# Conformers, calculated (isolated molecules, atoms numbered as in the SMILES, hydrogens last, from a machine-learned potential, ±0.004 eV)

## C=CC[C@H]1CCN=N1

conformer	shape	energy above the lowest (eV)
1	C1-C2-C3-C4 115°; C2-C3-C4-C5 -54°	0.000
2	C1-C2-C3-C4 -119°; C2-C3-C4-C5 67°	0.012
3	C1-C2-C3-C4 -117°; C2-C3-C4-C5 72°	0.016
4	C1-C2-C3-C4 -119°; C2-C3-C4-C5 178°	0.028
5	C1-C2-C3-C4 114°; C2-C3-C4-C5 64°	0.028

## C#CC[C@H](O)CSC

conformer	shape	energy above the lowest (eV)
1	C2-C3-C4-O5 -175°; C3-C4-O5-H13 -168°; C3-C4-C6-S7 176°; C4-C6-S7-C8 74°	0.000
2	C2-C3-C4-O5 -176°; C3-C4-O5-H13 -74°; C3-C4-C6-S7 67°; C4-C6-S7-C8 -96°	0.037
3	C2-C3-C4-O5 -59°; C3-C4-O5-H13 52°; C3-C4-C6-S7 -67°; C4-C6-S7-C8 -76°	0.054
4	C2-C3-C4-O5 -177°; C3-C4-O5-H13 179°; C3-C4-C6-S7 172°; C4-C6-S7-C8 -100°	0.063
5	C2-C3-C4-O5 -173°; C3-C4-O5-H13 -69°; C3-C4-C6-S7 72°; C4-C6-S7-C8 100°	0.065

## O=C(NCOC(=O)c1nc(C(=O)c2cccs2)cs1)N[C@H]1C[C@H]1O

conformer	shape	energy above the lowest (eV)
1	O1-C2-N3-C4 159°; C2-N3-C4-O5 113°; N3-C4-O5-C6 -87°; C4-O5-C6-O7 -1°; O5-C6-C8-N9 0°; hydrogen bond N20-H···O7 1.95 Å; hydrogen bond O24-H···O1 2.00 Å	0.000
2	O1-C2-N3-C4 -11°; C2-N3-C4-O5 -80°; N3-C4-O5-C6 -178°; C4-O5-C6-O7 1°; O5-C6-C8-N9 2°; hydrogen bond O24-H···O1 1.99 Å	0.077
3	O1-C2-N3-C4 167°; C2-N3-C4-O5 70°; N3-C4-O5-C6 170°; C4-O5-C6-O7 -8°; O5-C6-C8-N9 -8°; hydrogen bond O24-H···O1 2.01 Å	0.077
4	O1-C2-N3-C4 -153°; C2-N3-C4-O5 -102°; N3-C4-O5-C6 -70°; C4-O5-C6-O7 -8°; O5-C6-C8-N9 -8°	0.205

## O=C(NCOC(=O)c1nc(C(=O)c2cccs2)cs1)N[C@H]1C[C@@H]1O

conformer	shape	energy above the lowest (eV)
1	O1-C2-N3-C4 -15°; C2-N3-C4-O5 -75°; N3-C4-O5-C6 -65°; C4-O5-C6-O7 -2°; O5-C6-C8-N9 179°	0.000
2	O1-C2-N3-C4 -14°; C2-N3-C4-O5 -83°; N3-C4-O5-C6 -67°; C4-O5-C6-O7 1°; O5-C6-C8-N9 -180°	0.004
3	O1-C2-N3-C4 177°; C2-N3-C4-O5 -65°; N3-C4-O5-C6 -82°; C4-O5-C6-O7 -8°; O5-C6-C8-N9 -20°	0.046
4	O1-C2-N3-C4 19°; C2-N3-C4-O5 71°; N3-C4-O5-C6 -178°; C4-O5-C6-O7 -5°; O5-C6-C8-N9 -6°	0.063
5	O1-C2-N3-C4 180°; C2-N3-C4-O5 -64°; N3-C4-O5-C6 -164°; C4-O5-C6-O7 5°; O5-C6-C8-N9 7°	0.070

## C=C(Br)/C=C/c1ccc(C)cc1

conformer	shape	energy above the lowest (eV)
1	C1-C2-C4-C5 -180°; C4-C5-C6-C7 -174°	0.000
2	C1-C2-C4-C5 -38°; C4-C5-C6-C7 -11°	0.111

## C=CCC(=O)[C@H](O)OC(F)(F)F

conformer	shape	energy above the lowest (eV)
1	C1-C2-C3-C4 -110°; C2-C3-C4-O5 -101°; C3-C4-C6-O7 -169°; C4-C6-O7-H19 -20°; C4-C6-O8-C9 -144°; hydrogen bond O7-H···O5 2.05 Å	0.000
2	C1-C2-C3-C4 -128°; C2-C3-C4-O5 -24°; C3-C4-C6-O7 -179°; C4-C6-O7-H19 -16°; C4-C6-O8-C9 -148°; hydrogen bond O7-H···O5 2.04 Å	0.025
3	C1-C2-C3-C4 126°; C2-C3-C4-O5 5°; C3-C4-C6-O7 -170°; C4-C6-O7-H19 -19°; C4-C6-O8-C9 -147°; hydrogen bond O7-H···O5 2.04 Å	0.026
4	C1-C2-C3-C4 19°; C2-C3-C4-O5 -104°; C3-C4-C6-O7 -167°; C4-C6-O7-H19 -22°; C4-C6-O8-C9 -146°; hydrogen bond O7-H···O5 2.06 Å	0.040
5	C1-C2-C3-C4 121°; C2-C3-C4-O5 64°; C3-C4-C6-O7 -176°; C4-C6-O7-H19 -17°; C4-C6-O8-C9 -144°; hydrogen bond O7-H···O5 2.05 Å	0.045